## Conformers of CCO[C@H]1C[C@@]2([Si](C)(C)C)C[C@H]2[C@H]1OC(=O)n1ccnn1 (calculated, gas phase, atoms numbered as in the SMILES, hydrogens last, from a machine-learned potential, ±0.4 kJ/mol)

conformer	shape	relative energy (kJ/mol)
1	C1-C2-O3-C4 178°; C2-O3-C4-C5 89°; C5-C6-Si7-C8 -173°; C12-C13-O14-C15 177°; C13-O14-C15-O16 9°	0.00
2	C1-C2-O3-C4 176°; C2-O3-C4-C5 91°; C5-C6-Si7-C8 60°; C12-C13-O14-C15 175°; C13-O14-C15-O16 13°	1.21
3	C1-C2-O3-C4 85°; C2-O3-C4-C5 87°; C5-C6-Si7-C8 178°; C12-C13-O14-C15 -176°; C13-O14-C15-O16 5°	4.56
4	C1-C2-O3-C4 -71°; C2-O3-C4-C5 105°; C5-C6-Si7-C8 179°; C12-C13-O14-C15 180°; C13-O14-C15-O16 5°	5.25
5	C1-C2-O3-C4 -71°; C2-O3-C4-C5 106°; C5-C6-Si7-C8 179°; C12-C13-O14-C15 179°; C13-O14-C15-O16 8°	6.56